# Calculated bond dissociation enthalpies (gas phase, 298.15 K, ±2 kJ/mol)

## C=Cc1cnc(OC(C)=O)cn1

bond: radicals formed | bond dissociation enthalpy (kJ/mol)
- C-C: vinyl radical, [CH]=C + CC(=O)Oc1cn[c]cn1 | 478
- C-H: [CH]=Cc1cnc(OC(C)=O)cn1 + hydrogen atom, [H] | 468
- C-H: C=Cc1[c]nc(OC(C)=O)cn1 + hydrogen atom, [H] | 451
- C-H: C=Cc1cnc(OC(C)=O)[c]n1 + hydrogen atom, [H] | 450
- C-H: C=[C]c1cnc(OC(C)=O)cn1 + hydrogen atom, [H] | 444
- C-H: [CH2]C(=O)Oc1cnc(C=C)cn1 + hydrogen atom, [H] | 413
- C-O: C=Cc1cn[c]cn1 + CC([O])=O | 410
- C-C: C=Cc1cnc(O[C]=O)cn1 + methyl radical, [CH3] | 390
- C-O: C=Cc1cnc([O])cn1 + acetyl radical, C[C]=O | 313

## C=Cc1cnc(S(C)(=O)=O)cn1

- C-C: vinyl radical, [CH]=C + CS(=O)(=O)c1cn[c]cn1 | 476
- C-H: [CH]=Cc1cnc(S(C)(=O)=O)cn1 + hydrogen atom, [H] | 467
- C-H: C=Cc1cnc(S(C)(=O)=O)[c]n1 + hydrogen atom, [H] | 459
- C-H: C=Cc1[c]nc(S(C)(=O)=O)cn1 + hydrogen atom, [H] | 450
- C-H: C=[C]c1cnc(S(C)(=O)=O)cn1 + hydrogen atom, [H] | 440
- C-H: [CH2]S(=O)(=O)c1cnc(C=C)cn1 + hydrogen atom, [H] | 438
- C-S: C=Cc1cn[c]cn1 + C[S](=O)=O | 316
- C-S: C=Cc1cnc([S](=O)=O)cn1 + methyl radical, [CH3] | 305